# Effects of one substituent, computed (isolated molecules)

## Length of the C-C bond

substituent	molecule	length of the C-C bond (Å)
H	CC(=O)OCS	1.497
acetyl	CC(=O)CC(=O)OCS	1.502
carboxy	O=C(O)CC(=O)OCS	1.502
aminomethyl	NCCC(=O)OCS	1.502
methyl	CCC(=O)OCS	1.502
carbamoyl	NC(=O)CC(=O)OCS	1.504
ethyl	CCCC(=O)OCS	1.504
methylsulfonyl	CS(=O)(=O)CC(=O)OCS	1.504
hydroxy	O=C(CO)OCS	1.506
vinyl	C=CCC(=O)OCS	1.506
4-methylphenyl	Cc1ccc(CC(=O)OCS)cc1	1.506
mercapto	O=C(CS)OCS	1.507
phenyl	O=C(Cc1ccccc1)OCS	1.507
4-cyanophenyl	N#Cc1ccc(CC(=O)OCS)cc1	1.509
dimethylamino	CN(C)CC(=O)OCS	1.510
acetoxy	CC(=O)OCC(=O)OCS	1.512
nitro	O=C(C[N+](=O)[O-])OCS	1.512
ethynyl	C#CCC(=O)OCS	1.512
methylperoxy	COOCC(=O)OCS	1.514
methoxy	COCC(=O)OCS	1.516

## Length of the C:C bond

substituent	molecule	length of the C:C bond (Å)
fluoro	OCc1nc(F)co1	1.347
trifluoromethyl	OCc1nc(C(F)(F)F)co1	1.347
H	OCc1ncco1	1.347
hydroxymethyl	OCc1coc(CO)n1	1.347
aminomethyl	NCc1coc(CO)n1	1.349
ethyl	CCc1coc(CO)n1	1.349
methylsulfonyl	CS(=O)(=O)c1coc(CO)n1	1.349
nitro	O=[N+]([O-])c1coc(CO)n1	1.349
benzyl	OCc1nc(Cc2ccccc2)co1	1.349
hydroxy	OCc1nc(O)co1	1.350
methylthio	CSc1coc(CO)n1	1.351
acetamido	CC(=O)Nc1coc(CO)n1	1.352
methoxycarbonyl	COC(=O)c1coc(CO)n1	1.352
carboxy	O=C(O)c1coc(CO)n1	1.352
acetoxy	CC(=O)Oc1coc(CO)n1	1.353
cyano	N#Cc1coc(CO)n1	1.353
acetyl	CC(=O)c1coc(CO)n1	1.353
ethynyl	C#Cc1coc(CO)n1	1.354
vinyl	C=Cc1coc(CO)n1	1.354
formyl	O=Cc1coc(CO)n1	1.354